Vibrations of CS(=O)(=O)[C@H]1CCCC[C@@H]1NC(=O)[C@H]1CCCS1, C12H21NO3S2 (calculated, isolated molecules, harmonic):

Frequencies (harmonic, cm-1): 27, 31, 51, 61, 73, 86, 104, 154, 178, 182, 218, 238, 239, 259, 280, 292, 326, 351, 373, 394, 422, 433, 459, 482, 501, 507, 535, 554, 567, 677, 700, 742, 745, 775, 795, 825, 860, 874, 884, 898, 923, 932, 956, 965, 978, 983, 987, 1014, 1045, 1059, 1066, 1082, 1114, 1125, 1133, 1144, 1160, 1184, 1192, 1228, 1233, 1240, 1266, 1280, 1293, 1299, 1302, 1303, 1324, 1348, 1350, 1355, 1361, 1372, 1378, 1379, 1383, 1394, 1413, 1460, 1467, 1487, 1489, 1490, 1494, 1499, 1506, 1510, 1559, 1731, 3024, 3024, 3034, 3035, 3040, 3045, 3048, 3053, 3062, 3069, 3084, 3090, 3098, 3099, 3101, 3107, 3121, 3134, 3164, 3184, 3562
Zero-point energy: 870.7 kJ/mol
Entropy at 298.15 K (vibrations below 60 cm^-1 counted as 60): 578.7 J/(mol K)
Rotational constants (GHz): 0.544, 0.259, 0.206